# Calculated reaction energies (gas phase, 298.15 K, from a machine-learned potential, ±0.7 kcal/mol)

reaction	type	heat of reaction (kcal/mol)	ΔG (kcal/mol)
CCc1cc(-c2cccs2)[nH]n1 + C → CC + Cc1cc(-c2cccs2)[nH]n1	exchange of groups with methane	2.3	1.2